Calculated conformers (gas phase, atoms numbered as in the SMILES, hydrogens last, from a machine-learned potential, ±0.1 kcal/mol)

**COc1nsc(CCO)n1**

conformer,shape,energy above the lowest (kcal/mol)
1,C1-O2-C3-N4 1°; S5-C6-C7-C8 141°; C6-C7-C8-O9 68°; C7-C8-O9-H18 -56°; hydrogen bond O9-H···N10 2.09 Å,0.00
2,C1-O2-C3-N4 -180°; S5-C6-C7-C8 144°; C6-C7-C8-O9 67°; C7-C8-O9-H18 -55°; hydrogen bond O9-H···N10 2.07 Å,2.20
3,C1-O2-C3-N4 0°; S5-C6-C7-C8 -35°; C6-C7-C8-O9 60°; C7-C8-O9-H18 68°,2.51
4,C1-O2-C3-N4 0°; S5-C6-C7-C8 -87°; C6-C7-C8-O9 69°; C7-C8-O9-H18 -171°,2.86
5,C1-O2-C3-N4 0°; S5-C6-C7-C8 -112°; C6-C7-C8-O9 -180°; C7-C8-O9-H18 74°,3.05

**CC(=O)[C@H]1C[C@H]2CCO[C@@H](CCO)[C@]2(F)[C@@H](NO)[C@H]1CO**

conformer,shape,energy above the lowest (kcal/mol)
1,C1-C2-C4-C5 173°; O9-C10-C11-C12 48°; C10-C11-C12-O13 69°; C11-C12-O13-H38 -74°; C14-C16-N17-O18 68°; C2 on C4 equatorial; C7 on C6 equatorial; C10 on C14 equatorial; F15 on C14 axial; N17 on C16 equatorial; C20 on C19 axial; C5 on C6 equatorial; C11 on C10 equatorial; F15 on C14 axial; C16 on C14 equatorial; hydrogen bond O18-H···O13 1.82 Å; hydrogen bond O21-H···O18 2.19 Å,0.00
2,C1-C2-C4-C5 163°; O9-C10-C11-C12 -48°; C10-C11-C12-O13 80°; C11-C12-O13-H38 -52°; C14-C16-N17-O18 -94°; C2 on C4 equatorial; C7 on C6 equatorial; C10 on C14 equatorial; F15 on C14 axial; N17 on C16 equatorial; C20 on C19 axial; C5 on C6 equatorial; C11 on C10 equatorial; F15 on C14 axial; C16 on C14 equatorial; hydrogen bond O13-H···O9 1.98 Å,0.87
3,C1-C2-C4-C5 -28°; O9-C10-C11-C12 62°; C10-C11-C12-O13 79°; C11-C12-O13-H38 -85°; C14-C16-N17-O18 -97°; C2 on C4 equatorial; C7 on C6 equatorial; C10 on C14 equatorial; F15 on C14 axial; N17 on C16 equatorial; C20 on C19 axial; C5 on C6 equatorial; C11 on C10 equatorial; F15 on C14 axial; C16 on C14 equatorial; hydrogen bond N17-H···O13 2.04 Å,1.53
4,C1-C2-C4-C5 -13°; O9-C10-C11-C12 63°; C10-C11-C12-O13 -65°; C11-C12-O13-H38 41°; C14-C16-N17-O18 -99°; C2 on C4 equatorial; C7 on C6 equatorial; C10 on C14 equatorial; F15 on C14 axial; N17 on C16 equatorial; C20 on C19 axial; C5 on C6 equatorial; C11 on C10 equatorial; F15 on C14 axial; C16 on C14 equatorial; hydrogen bond O13-H···O9 1.98 Å,2.31
5,C1-C2-C4-C5 172°; O9-C10-C11-C12 -52°; C10-C11-C12-O13 79°; C11-C12-O13-H38 -50°; C14-C16-N17-O18 66°; C2 on C4 equatorial; C7 on C6 equatorial; C10 on C14 equatorial; F15 on C14 axial; N17 on C16 equatorial; C20 on C19 axial; C5 on C6 equatorial; C11 on C10 equatorial; F15 on C14 axial; C16 on C14 equatorial; hydrogen bond O13-H···O9 1.98 Å,2.86

**CC(=O)[C@H]1C[C@H]2CCO[C@@H](CCO)[C@]2(F)[C@@H](NO)[C@@H]1CO**

conformer,shape,energy above the lowest (kcal/mol)
1,C1-C2-C4-C5 -81°; O9-C10-C11-C12 63°; C10-C11-C12-O13 80°; C11-C12-O13-H38 -89°; C14-C16-N17-O18 -97°; C2 on C4 equatorial; C7 on C6 equatorial; C10 on C14 equatorial; F15 on C14 axial; N17 on C16 equatorial; C20 on C19 equatorial; C5 on C6 equatorial; C11 on C10 equatorial; F15 on C14 axial; C16 on C14 equatorial; hydrogen bond N17-H···O13 1.99 Å,0.00
2,C1-C2-C4-C5 -39°; O9-C10-C11-C12 -112°; C10-C11-C12-O13 -174°; C11-C12-O13-H38 -178°; C14-C16-N17-O18 84°; C2 on C4 equatorial; C7 on C6 equatorial; C10 on C14 equatorial; F15 on C14 axial; N17 on C16 equatorial; C20 on C19 equatorial; C5 on C6 equatorial; C11 on C10 equatorial; F15 on C14 axial; C16 on C14 equatorial; hydrogen bond O21-H···O3 2.28 Å,2.89
3,C1-C2-C4-C5 98°; O9-C10-C11-C12 -69°; C10-C11-C12-O13 -61°; C11-C12-O13-H38 -32°; C14-C16-N17-O18 -80°; hydrogen bond O13-H···O18 2.09 Å,3.02
4,C1-C2-C4-C5 -62°; O9-C10-C11-C12 62°; C10-C11-C12-O13 -68°; C11-C12-O13-H38 43°; C14-C16-N17-O18 88°; C2 on C4 equatorial; C7 on C6 equatorial; C10 on C14 equatorial; F15 on C14 axial; N17 on C16 equatorial; C20 on C19 equatorial; C5 on C6 equatorial; C11 on C10 equatorial; F15 on C14 axial; C16 on C14 equatorial; hydrogen bond O13-H···O9 2.00 Å; hydrogen bond N17-H···O21 2.15 Å; hydrogen bond O21-H···O18 2.18 Å,3.24
5,C1-C2-C4-C5 -50°; O9-C10-C11-C12 -61°; C10-C11-C12-O13 70°; C11-C12-O13-H38 -49°; C14-C16-N17-O18 -79°; hydrogen bond O13-H···O9 2.00 Å; hydrogen bond O21-H···O3 2.25 Å,3.73

**CC(=O)[C@H]1C[C@@H]2CCO[C@H](CCO)[C@]2(F)[C@H](NO)[C@H]1CO**

conformer,shape,energy above the lowest (kcal/mol)
1,C1-C2-C4-C5 37°; O9-C10-C11-C12 176°; C10-C11-C12-O13 -52°; C11-C12-O13-H38 84°; C14-C16-N17-O18 83°; C2 on C4 equatorial; C7 on C6 axial; C10 on C14 equatorial; F15 on C14 axial; N17 on C16 axial; C20 on C19 axial; C5 on C6 equatorial; C11 on C10 equatorial; F15 on C14 equatorial; C16 on C14 axial; hydrogen bond O18-H···O9 1.92 Å,0.00
2,C1-C2-C4-C5 47°; O9-C10-C11-C12 62°; C10-C11-C12-O13 -73°; C11-C12-O13-H38 47°; C14-C16-N17-O18 -85°; C2 on C4 equatorial; C7 on C6 axial; C10 on C14 equatorial; F15 on C14 axial; N17 on C16 axial; C20 on C19 axial; C5 on C6 equatorial; C11 on C10 equatorial; F15 on C14 equatorial; C16 on C14 axial; hydrogen bond O13-H···O9 2.02 Å; hydrogen bond N17-H···O9 2.18 Å; hydrogen bond O21-H···O3 1.97 Å,0.41
3,C1-C2-C4-C5 178°; O9-C10-C11-C12 -41°; C10-C11-C12-O13 -79°; C11-C12-O13-H38 91°; C14-C16-N17-O18 81°; C2 on C4 equatorial; C7 on C6 axial; C10 on C14 equatorial; F15 on C14 axial; N17 on C16 axial; C20 on C19 axial; C5 on C6 equatorial; C11 on C10 equatorial; F15 on C14 equatorial; C16 on C14 axial; hydrogen bond O13-H···O18 1.85 Å; hydrogen bond O18-H···O9 1.81 Å,3.15
4,C1-C2-C4-C5 -3°; O9-C10-C11-C12 67°; C10-C11-C12-O13 179°; C11-C12-O13-H38 69°; C14-C16-N17-O18 174°; C2 on C4 equatorial; C7 on C6 axial; C10 on C14 equatorial; F15 on C14 axial; N17 on C16 axial; C20 on C19 axial; C5 on C6 equatorial; C11 on C10 equatorial; F15 on C14 equatorial; C16 on C14 axial,3.30
5,C1-C2-C4-C5 86°; O9-C10-C11-C12 85°; C10-C11-C12-O13 73°; C11-C12-O13-H38 -163°; C14-C16-N17-O18 59°; C2 on C4 axial; C7 on C6 equatorial; C10 on C14 axial; F15 on C14 equatorial; N17 on C16 equatorial; C20 on C19 equatorial; C5 on C6 axial; C11 on C10 axial; F15 on C14 axial; C16 on C14 equatorial; hydrogen bond N17-H···O13 2.17 Å,4.19

**CS(=O)(=O)c1ccncc1Nc1ccsc1**

conformer,shape,energy above the lowest (kcal/mol)
1,C1-S2-C5-C6 -106°; C9-C10-N11-C12 2°; C10-N11-C12-C13 59°; hydrogen bond N11-H···O3 2.02 Å,0.00
2,C1-S2-C5-C6 -106°; C9-C10-N11-C12 16°; C10-N11-C12-C13 -153°; hydrogen bond N11-H···O3 2.00 Å,0.45
3,C1-S2-C5-C6 -98°; C9-C10-N11-C12 -20°; C10-N11-C12-C13 154°; hydrogen bond N11-H···O3 1.95 Å,1.74

**C#C[C@H]1C[C@H](SC)OC1=O**

conformer,shape,energy above the lowest (kcal/mol)
1,C4-C5-S6-C7 -174°,0.00
2,C4-C5-S6-C7 174°,0.86
3,C4-C5-S6-C7 -59°,1.78
4,C4-C5-S6-C7 76°,2.90
5,C4-C5-S6-C7 74°,4.27